# Conformers of C=C(C)C/C(=N/C)C1CC1 (calculated, isolated molecules, atoms numbered as in the SMILES, hydrogens last, ±0.1 kcal/mol)

{"conformer": "1", "shape": "C1-C2-C4-C5 134°; C2-C4-C5-N6 99°; C4-C5-C8-C9 -57°", "energy_above_the_lowest_kcal_per_mol": 0.00}
{"conformer": "2", "shape": "C1-C2-C4-C5 12°; C2-C4-C5-N6 -99°; C4-C5-C8-C9 57°", "energy_above_the_lowest_kcal_per_mol": 0.25}
{"conformer": "3", "shape": "C1-C2-C4-C5 -127°; C2-C4-C5-N6 -104°; C4-C5-C8-C9 -62°", "energy_above_the_lowest_kcal_per_mol": 0.73}
{"conformer": "4", "shape": "C1-C2-C4-C5 114°; C2-C4-C5-N6 115°; C4-C5-C8-C9 -121°", "energy_above_the_lowest_kcal_per_mol": 0.94}
{"conformer": "5", "shape": "C1-C2-C4-C5 -27°; C2-C4-C5-N6 103°; C4-C5-C8-C9 17°", "energy_above_the_lowest_kcal_per_mol": 1.00}